Proton affinity by substituent (computed, isolated molecules, 298.15 K, ±0.5 kcal/mol)

| substituent | molecule | product | proton affinity (kcal/mol) |
| --- | --- | --- | --- |
| nitro | O=C1CC(Cl)CN1[N+](=O)[O-] | O=[N+]([O-])N1CC(Cl)CC1=[OH+] | 197.7 |
| fluoro | O=C1CC(Cl)CN1F | [OH+]=C1CC(Cl)CN1F | 198.8 |
| formyl | O=CN1CC(Cl)CC1=O | O=CN1CC(Cl)CC1=[OH+] | 200.3 |
| chloro | O=C1CC(Cl)CN1Cl | [OH+]=C1CC(Cl)CN1Cl | 203.9 |
| carbamoyl | NC(=O)N1CC(Cl)CC1=O | NC(=O)N1CC(Cl)CC1=[OH+] | 204.7 |
| bromo | O=C1CC(Cl)CN1Br | [OH+]=C1CC(Cl)CN1Br | 205.8 |
| hydroxy | O=C1CC(Cl)CN1O | ON1CC(Cl)CC1=[OH+] | 206.6 |
| acetyl | CC(=O)N1CC(Cl)CC1=O | CC(=O)N1CC(Cl)CC1=[OH+] | 207.4 |
| acetoxy | CC(=O)ON1CC(Cl)CC1=O | CC(=O)ON1CC(Cl)CC1=[OH+] | 208.1 |
| H | O=C1CC(Cl)CN1 | [OH+]=C1CC(Cl)CN1 | 208.3 |
| vinyl | C=CN1CC(Cl)CC1=O | C=CN1CC(Cl)CC1=[OH+] | 208.8 |
| hydroxymethyl | O=C1CC(Cl)CN1CO | OCN1CC(Cl)CC1=[OH+] | 211.0 |
| acetamido | CC(=O)NN1CC(Cl)CC1=O | CC(=O)NN1CC(Cl)CC1=[OH+] | 211.6 |
| methoxy | CON1CC(Cl)CC1=O | CON1CC(Cl)CC1=[OH+] | 212.1 |
| methylthio | CSN1CC(Cl)CC1=O | CSN1CC(Cl)CC1=[OH+] | 212.7 |
| ethyl | CCN1CC(Cl)CC1=O | CCN1CC(Cl)CC1=[OH+] | 214.9 |
| isopropyl | CC(C)N1CC(Cl)CC1=O | CC(C)N1CC(Cl)CC1=[OH+] | 216.3 |
| benzyl | O=C1CC(Cl)CN1Cc1ccccc1 | [OH+]=C1CC(Cl)CN1Cc1ccccc1 | 217.1 |
| dimethylamino | CN(C)N1CC(Cl)CC1=O | CN(C)N1CC(Cl)CC1=[OH+] | 217.2 |
| aminomethyl | NCN1CC(Cl)CC1=O | NCN1CC(Cl)CC1=[OH+] | 218.5 |

| substituent | molecule | product | proton affinity (kcal/mol) |
| --- | --- | --- | --- |
| formyl | NC(=O)COC(=O)C(O)C=O | NC(=O)COC(=[OH+])C(O)C=O | 200.1 |
| hydroxymethyl | NC(=O)COC(=O)C(O)CO | NC(=O)COC(=[OH+])C(O)CO | 201.4 |
| methyl | CC(O)C(=O)OCC(N)=O | CC(O)C(=[OH+])OCC(N)=O | 204.9 |
| aminomethyl | NCC(O)C(=O)OCC(N)=O | NCC(O)C(=[OH+])OCC(N)=O | 205.0 |
| isopropyl | CC(C)C(O)C(=O)OCC(N)=O | CC(C)C(O)C(=[OH+])OCC(N)=O | 205.6 |
| ethyl | CCC(O)C(=O)OCC(N)=O | CCC(O)C(=[OH+])OCC(N)=O | 205.6 |
| tert-butyl | CC(C)(C)C(O)C(=O)OCC(N)=O | CC(C)(C)C(O)C(=[OH+])OCC(N)=O | 206.7 |
| benzyl | NC(=O)COC(=O)C(O)Cc1ccccc1 | NC(=O)COC(=[OH+])C(O)Cc1ccccc1 | 206.8 |
| cyclopropyl | NC(=O)COC(=O)C(O)C1CC1 | NC(=O)COC(=[OH+])C(O)C1CC1 | 207.0 |